Computed conformers (gas phase, atoms numbered as in the SMILES, hydrogens last, ±0.4 kJ/mol):

**CN[C@@H]1CC[C@@H]2S[C@@H](S(C)(=O)=O)C[C@@]21C**

conformer  shape                                 relative energy (kJ/mol)
1          C1-N2-C3-C4 -165°; S7-C8-S9-C10 -60°  0.0
2          C1-N2-C3-C4 -70°; S7-C8-S9-C10 -58°   3.8
3          C1-N2-C3-C4 -71°; S7-C8-S9-C10 -58°   4.7
4          C1-N2-C3-C4 -62°; S7-C8-S9-C10 58°    8.3
5          C1-N2-C3-C4 -68°; S7-C8-S9-C10 -54°   11.9

**CN[C@@H]1CC[C@@H]2S[C@@H](S(C)(=O)=O)C[C@]21C**

conformer  shape                                  relative energy (kJ/mol)
1          C1-N2-C3-C4 -168°; S7-C8-S9-C10 -56°   0.0
2          C1-N2-C3-C4 -69°; S7-C8-S9-C10 -56°    3.2
3          C1-N2-C3-C4 -168°; S7-C8-S9-C10 56°    5.7
4          C1-N2-C3-C4 -167°; S7-C8-S9-C10 -176°  8.6
5          C1-N2-C3-C4 -69°; S7-C8-S9-C10 56°     8.6